## Conformers of CC(=O)O/C(=C/C1CC1)C1CC1, calculated (isolated molecules, atoms numbered as in the SMILES, hydrogens last, ±0.4 kJ/mol)

{"conformer": "1", "shape": "C1-C2-O4-C5 176°; C2-O4-C5-C6 120°; C5-C6-C7-C8 151°; O4-C5-C10-C11 -55°", "relative_energy_kj_per_mol": 0.0}
{"conformer": "2", "shape": "C1-C2-O4-C5 178°; C2-O4-C5-C6 90°; C5-C6-C7-C8 137°; O4-C5-C10-C11 139°", "relative_energy_kj_per_mol": 3.0}
{"conformer": "3", "shape": "C1-C2-O4-C5 -178°; C2-O4-C5-C6 84°; C5-C6-C7-C8 51°; O4-C5-C10-C11 41°", "relative_energy_kj_per_mol": 4.4}
{"conformer": "4", "shape": "C1-C2-O4-C5 179°; C2-O4-C5-C6 90°; C5-C6-C7-C8 -45°; O4-C5-C10-C11 74°", "relative_energy_kj_per_mol": 9.6}